**Calculated bond dissociation enthalpies (isolated molecules, 298.15 K, machine-learned potential, ±2 kJ/mol)**

CCCOc1cccc(OC(C)=O)c1:

bond,radicals formed,bond dissociation enthalpy (kJ/mol)
C-O,[CH2]CC + CC(=O)Oc1cccc([O])c1,285
C-O,CCCOc1cccc([O])c1 + acetyl radical (C[C]=O),313
C-C,ethyl radical ([CH2]C) + [CH2]Oc1cccc(OC(C)=O)c1,368
C-C,methyl radical ([CH3]) + [CH2]COc1cccc(OC(C)=O)c1,380
C-C,CCCOc1cccc(O[C]=O)c1 + methyl radical ([CH3]),388
C-H,CC[CH]Oc1cccc(OC(C)=O)c1 + hydrogen atom ([H]),404
C-H,[CH2]C(=O)Oc1cccc(OCCC)c1 + hydrogen atom ([H]),412
C-O,CCCOc1c[c]ccc1 + CC([O])=O,417
C-H,C[CH]COc1cccc(OC(C)=O)c1 + hydrogen atom ([H]),418
C-H,[CH2]CCOc1cccc(OC(C)=O)c1 + hydrogen atom ([H]),426
C-O,CCC[O] + CC(=O)Oc1c[c]ccc1,428
C-H,CCCOc1[c]c(OC(C)=O)ccc1 + hydrogen atom ([H]),472
C-H,CCCOc1c[c]cc(OC(C)=O)c1 + hydrogen atom ([H]),472
C-H,CCCOc1[c]ccc(OC(C)=O)c1 + hydrogen atom ([H]),475
C-H,CCCOc1cc[c]c(OC(C)=O)c1 + hydrogen atom ([H]),481

CSC(C)CS(C)(=O)=O:

bond,radicals formed,bond dissociation enthalpy (kJ/mol)
C-S,C[S] + C[CH]CS(C)(=O)=O,290
C-S,[CH2]C(C)SC + C[S](=O)=O,294
C-S,CSC(C)C[S](=O)=O + methyl radical ([CH3]),297
C-S,methyl radical ([CH3]) + CC([S])CS(C)(=O)=O,311
C-C,CS[CH]CS(C)(=O)=O + methyl radical ([CH3]),334
C-C,C[CH]SC + [CH2]S(C)(=O)=O,354
C-H,CS[C](C)CS(C)(=O)=O + hydrogen atom ([H]),374
C-H,[CH2]SC(C)CS(C)(=O)=O + hydrogen atom ([H]),390
C-H,CSC(C)[CH]S(C)(=O)=O + hydrogen atom ([H]),411
C-H,[CH2]C(CS(C)(=O)=O)SC + hydrogen atom ([H]),423
C-H,[CH2]S(=O)(=O)CC(C)SC + hydrogen atom ([H]),434

FC(F)(F)C1CCN(Cc2ccccc2)CC1:

bond,radicals formed,bond dissociation enthalpy (kJ/mol)
C-N,FC(F)(F)C1CC[N]CC1 + benzyl radical ([CH2]c1ccccc1),295
C-H,FC(F)(F)C1CCN([CH]c2ccccc2)CC1 + hydrogen atom ([H]),355
C-H,FC(F)(F)C1C[CH]N(Cc2ccccc2)CC1 + hydrogen atom ([H]),386
C-C,[CH2]N1CCC(C(F)(F)F)CC1 + phenyl radical ([c]1ccccc1),401
C-H,FC(F)(F)[C]1CCN(Cc2ccccc2)CC1 + hydrogen atom ([H]),418
C-C,F[C](F)F + [CH]1CCN(Cc2ccccc2)CC1,423
C-H,FC(F)(F)C1[CH]CN(Cc2ccccc2)CC1 + hydrogen atom ([H]),424
C-H,FC(F)(F)C1CCN(Cc2c[c]ccc2)CC1 + hydrogen atom ([H]),471
C-H,FC(F)(F)C1CCN(Cc2[c]cccc2)CC1 + hydrogen atom ([H]),472
C-H,FC(F)(F)C1CCN(Cc2cc[c]cc2)CC1 + hydrogen atom ([H]),472
C-F,fluorine atom ([F]) + F[C](F)C1CCN(Cc2ccccc2)CC1,535

C=CCOCC=Cc1ccco1:

bond,radicals formed,bond dissociation enthalpy (kJ/mol)
C-O,C=CC[O] + [CH2]C=Cc1ccco1,273
C-O,allyl radical ([CH2]C=C) + [O]CC=Cc1ccco1,295
C-H,C=CCO[CH]C=Cc1ccco1 + hydrogen atom ([H]),314
C-H,C=C[CH]OCC=Cc1ccco1 + hydrogen atom ([H]),336
C-C,vinyl radical ([CH]=C) + [CH2]OCC=Cc1ccco1,407
C-C,[CH2]OCC=C + [CH]=Cc1ccco1,417
C-H,C=CCOCC=[C]c1ccco1 + hydrogen atom ([H]),439
C-H,C=[C]COCC=Cc1ccco1 + hydrogen atom ([H]),456
C-H,C=CCOC[C]=Cc1ccco1 + hydrogen atom ([H]),465
C-H,[CH]=CCOCC=Cc1ccco1 + hydrogen atom ([H]),465
C-H,C=CCOCC=Cc1cc[c]o1 + hydrogen atom ([H]),501
C-H,C=CCOCC=Cc1c[c]co1 + hydrogen atom ([H]),502
C-H,C=CCOCC=Cc1[c]cco1 + hydrogen atom ([H]),502
C-C,[CH]=CCOCC=C + [c]1ccco1,533